Computed reaction energies (gas phase, 298.15 K, ±0.9 kcal/mol)

reaction: type | heat of reaction (kcal/mol)
c1ccc(NC2CCCCCCO2)cc1 + ClCl = Clc1ccccc1NC1CCCCCCO1 + Cl: chlorination of the aromatic ring | -32.9
c1ccc(NC2CCCCCCO2)cc1 + ClCl = ClC1CCCC(Nc2ccccc2)OCC1 + Cl: chlorination of a saturated carbon | -33.3
c1ccc(NC2CCCCCCO2)cc1 + O[N+](=O)[O-] = O=[N+]([O-])c1ccccc1NC1CCCCCCO1 + O: nitration of the aromatic ring with nitric acid | -34.1
c1ccc(NC2CCCCCCO2)cc1 + ClCl = ClC1CCCOC(Nc2ccccc2)CC1 + Cl: chlorination of a saturated carbon | -33.1
c1ccc(NC2CCCCCCO2)cc1 + O[N+](=O)[O-] = O=[N+]([O-])c1ccc(NC2CCCCCCO2)cc1 + O: nitration of the aromatic ring with nitric acid | -33.5
c1ccc(NC2CCCCCCO2)cc1 + ClCl = Clc1cccc(NC2CCCCCCO2)c1 + Cl: chlorination of the aromatic ring | -30.9
c1ccc(NCc2cc[nH]n2)cc1 + O[N+](=O)[O-] = O=[N+]([O-])c1cc(CNc2ccccc2)n[nH]1 + O: nitration of the aromatic ring with nitric acid | -26.3
c1ccc(NCc2cc[nH]n2)cc1 + ClCl = Clc1cc(CNc2ccccc2)n[nH]1 + Cl: chlorination of the aromatic ring | -26.1
c1ccc(NCc2cc[nH]n2)cc1 + O[N+](=O)[O-] = O=[N+]([O-])c1c[nH]nc1CNc1ccccc1 + O: nitration of the aromatic ring with nitric acid | -29.3
c1ccc(NCc2cc[nH]n2)cc1 + ClCl = ClC(Nc1ccccc1)c1cc[nH]n1 + Cl: chlorination of a saturated carbon | -33.3
c1ccc(NCc2cc[nH]n2)cc1 + ClCl = Clc1cccc(NCc2cc[nH]n2)c1 + Cl: chlorination of the aromatic ring | -30.3